Electron affinities of radicals, calculated (gas phase, 298.15 K, from a machine-learned potential, ±2 kJ/mol)

| radical | anion | electron affinity (kJ/mol) |
| --- | --- | --- |
| [O]C(=O)C(=CF)C1CC1 | O=C([O-])C(=CF)C1CC1 | 363 |